Distorted molecules: calculated forces (eV/Å, ±0.009) and positions (Å); atoms in the order of the SMILES, hydrogens last

O=C(O)C[C@@H](Cl)C1CCC1

Energy above the relaxed shape: 0.30 eV

atom Fx Fy Fz x y z
O1 -0.04 -0.41 0.09 1.12 3.20 0.27
C2 -0.35 0.56 -0.81 1.50 2.34 1.02
O3 0.33 -0.90 0.66 2.41 2.59 1.97
C4 0.46 -0.34 -0.21 1.00 0.91 1.03
C5 1.37 -1.85 2.36 0.60 0.43 -0.39
Cl6 0.24 0.14 -0.29 2.09 0.20 -1.34
C7 -0.36 1.18 0.60 -0.11 -0.92 -0.32
C8 -1.12 1.17 1.07 -0.71 -1.47 -1.63
C9 0.49 -1.19 1.40 -1.96 -1.90 -0.83
C10 -0.63 0.79 -1.12 -1.54 -0.90 0.30
H11 -0.01 0.54 -0.17 2.68 3.50 1.90
H12 -0.79 0.50 -0.56 1.76 0.25 1.52
H13 -0.03 -0.18 0.02 0.10 0.94 1.66
H14 -1.09 1.36 -1.01 0.03 1.16 -0.86
H15 0.29 -0.26 -0.23 0.50 -1.63 0.23
H16 0.24 -0.20 0.00 -0.96 -0.65 -2.31
H17 0.79 -1.32 -1.19 -0.12 -2.20 -2.07
H18 -0.16 1.05 -0.68 -1.85 -2.94 -0.41
H19 -0.06 0.02 -0.24 -2.95 -1.78 -1.24
H20 0.24 -0.46 0.13 -2.01 0.09 0.10
H21 0.21 -0.21 0.17 -1.72 -1.15 1.33

C#CC[C@@H]1N[C@H]1Cc1ccccc1

Energy above the relaxed shape: 0.36 eV

atom Fx Fy Fz x y z
C1 0.33 -0.68 0.05 -2.42 -2.64 -2.19
C2 -0.05 1.01 0.21 -2.69 -1.48 -2.13
C3 0.54 -0.60 0.43 -2.98 -0.04 -2.04
C4 0.41 -2.02 0.29 -1.87 0.82 -1.45
N5 0.56 1.07 0.40 -0.49 0.47 -1.78
C6 -0.26 0.20 -0.83 -0.96 0.26 -0.40
C7 -1.48 1.01 1.48 -0.36 1.14 0.63
C8 -0.08 -0.03 -0.49 0.93 0.66 1.16
C9 1.01 -1.00 1.02 1.05 0.05 2.39
C10 0.41 0.58 -0.97 2.27 -0.50 2.83
C11 -1.31 -0.23 2.11 3.41 -0.38 1.97
C12 0.47 0.18 -1.96 3.28 0.28 0.79
C13 1.99 0.35 -1.21 2.03 0.76 0.35
H14 -0.13 0.05 -0.07 -2.13 -3.67 -2.20
H15 -0.12 0.45 -1.37 -3.21 0.32 -3.00
H16 -0.88 0.06 0.77 -3.87 0.11 -1.49
H17 -0.08 0.89 -0.04 -2.09 1.85 -1.43
H18 -0.24 -0.58 -0.40 -0.42 -0.41 -2.25
H19 -0.20 -0.07 0.08 -1.10 -0.78 -0.13
H20 0.18 -0.06 -0.44 -0.29 2.17 0.29
H21 0.41 -0.34 -0.53 -1.09 1.24 1.48
H22 -0.33 0.04 0.33 0.17 -0.06 2.99
H23 -0.12 0.07 -0.36 2.36 -0.95 3.81
H24 0.21 -0.12 -0.10 4.35 -0.76 2.33
H25 -0.96 0.10 0.72 4.17 0.34 0.10
H26 -0.30 -0.32 0.91 2.00 1.22 -0.66